One bond to hydrogen stretched or pressed, calculated positions (Å) and forces (eV/Å, ±0.009). Atoms in the order of the SMILES, hydrogens last

molecule,bond,relaxed length (Å),length (Å),"force on H, away from its neighbour (eV/Å)",energy above the relaxed shape (eV)
CSCP(=O)(O)O,O7–H14,0.964,1.060,-3.516,0.190
C=C[C@@H](N/C=C/C(=O)O)c1ccc(N)cc1,N14–H28,1.005,0.925,4.812,0.178
N#Cc1ccc(CSSCS)cc1,C13–H22,1.081,1.188,-2.804,0.167
CO/C(CC(C)(C)C)=N\CCC(=O)O,C10–H30,1.093,1.421,-4.271,0.957
CC(=O)C/C(C)=C\C1CCC1,C10–H24,1.089,1.308,-3.905,0.524
O=C[C@@H](/C=C/c1ccccc1)CCO,C8–H20,1.081,0.952,6.570,0.371

# CSCP(=O)(O)O

atom x y z Fx Fy Fz
C1 -0.988 0.521 1.953 0.018 0.016 0.004
S2 0.217 -0.776 1.603 0.010 -0.003 -0.011
C3 1.083 -0.035 0.197 0.016 -0.008 0.024
P4 0.081 -0.168 -1.287 -0.116 -0.101 0.089
O5 -1.131 0.647 -1.271 -0.003 0.042 0.002
O6 1.081 0.153 -2.474 0.019 0.011 -0.020
O7 -0.109 -1.727 -1.488 -1.639 -1.519 2.529
H8 -1.582 0.164 2.790 -0.014 -0.007 0.011
H9 -0.474 1.435 2.244 -0.005 -0.011 0.000
H10 -1.621 0.701 1.090 -0.004 0.007 -0.013
H11 1.326 1.007 0.403 -0.002 -0.001 0.009
H12 2.009 -0.593 0.063 -0.008 0.010 -0.002
H13 0.687 0.785 -3.082 -0.001 -0.017 0.006
H14 -0.626 -2.154 -0.667 1.730 1.582 -2.628

# C=C[C@@H](N/C=C/C(=O)O)c1ccc(N)cc1

atom x y z Fx Fy Fz
C1 1.143 -1.334 2.274 -0.010 0.026 -0.039
C2 0.721 -0.167 1.795 0.012 -0.052 0.018
C3 0.458 0.134 0.341 0.008 0.021 -0.012
N4 0.817 -0.962 -0.544 -0.002 -0.008 0.004
C5 2.086 -1.208 -0.941 0.023 0.024 0.025
C6 3.210 -0.644 -0.446 -0.033 -0.029 -0.028
C7 4.483 -1.044 -1.022 0.041 0.024 0.015
O8 4.662 -1.847 -1.911 -0.009 -0.011 -0.009
O9 5.524 -0.396 -0.438 -0.004 -0.011 -0.011
C10 -0.987 0.511 0.104 0.029 -0.011 0.013
C11 -2.023 -0.233 0.666 -0.007 0.007 0.005
C12 -3.349 0.084 0.410 -0.024 -0.014 0.018
C13 -3.673 1.167 -0.411 0.033 0.039 -0.101
N14 -5.004 1.458 -0.708 3.107 1.551 -3.112
C15 -2.638 1.914 -0.976 0.008 -0.010 0.005
C16 -1.314 1.584 -0.721 -0.042 0.006 0.003
H17 1.305 -1.470 3.333 0.005 -0.005 0.019
H18 1.347 -2.168 1.618 -0.005 0.007 0.005
H19 0.534 0.664 2.466 -0.003 0.012 0.003
H20 1.077 0.997 0.066 -0.003 -0.007 0.000
H21 0.074 -1.350 -1.095 -0.011 0.000 -0.002
H22 2.190 -1.939 -1.732 0.002 -0.011 -0.015
H23 3.211 0.064 0.366 0.001 0.016 0.015
H24 6.312 -0.726 -0.886 -0.013 0.002 0.008
H25 -1.789 -1.063 1.320 0.000 0.001 0.001
H26 -4.141 -0.506 0.853 0.002 -0.001 -0.005
H27 -5.174 2.412 -0.977 0.056 -0.008 -0.069
H28 -5.612 1.170 -0.073 -3.182 -1.566 3.254
H29 -2.873 2.753 -1.618 0.002 -0.006 0.001
H30 -0.524 2.172 -1.169 0.019 0.012 -0.007

# N#Cc1ccc(CSSCS)cc1

atom x y z Fx Fy Fz
N1 1.909 -0.654 -4.228 -0.040 0.004 0.049
C2 1.201 -0.540 -3.318 0.034 0.001 -0.039
C3 0.325 -0.393 -2.192 0.079 -0.065 -0.084
C4 -0.361 0.810 -1.998 -0.030 0.001 0.042
C5 -1.200 0.950 -0.905 0.009 0.004 0.002
C6 -1.373 -0.098 0.002 0.030 -0.013 -0.038
C7 -2.202 0.090 1.230 0.008 -0.011 0.016
S8 -1.321 1.039 2.526 0.000 0.002 0.002
S9 0.340 -0.084 2.851 -0.002 -0.005 0.014
C10 1.546 0.632 1.694 0.021 0.032 0.000
S11 3.115 -0.225 1.897 -0.001 -0.002 -0.003
C12 -0.696 -1.299 -0.211 0.011 -0.062 0.020
C13 0.153 -1.450 -1.299 1.274 -2.276 -0.356
H14 -0.228 1.620 -2.698 0.006 -0.002 -0.009
H15 -1.716 1.887 -0.741 0.002 0.003 -0.005
H16 -3.091 0.688 1.028 -0.015 0.007 -0.008
H17 -2.508 -0.863 1.655 -0.002 -0.005 -0.004
H18 1.643 1.699 1.877 -0.009 -0.021 -0.002
H19 1.233 0.459 0.667 -0.005 -0.003 -0.004
H20 3.367 0.221 3.133 -0.002 0.002 0.002
H21 -0.824 -2.113 0.488 0.002 -0.004 0.006
H22 0.737 -2.470 -1.473 -1.373 2.412 0.403

# CO/C(CC(C)(C)C)=N\CCC(=O)O

atom x y z Fx Fy Fz
C1 -2.082 -2.283 -0.011 0.010 -0.035 0.011
O2 -1.916 -0.872 0.068 0.089 0.060 0.052
C3 -0.733 -0.338 0.459 -0.104 -0.162 -0.094
C4 0.512 -1.177 0.521 -0.002 0.004 -0.002
C5 1.431 -1.064 -0.719 0.005 0.000 0.007
C6 2.003 0.346 -0.838 -0.003 -0.008 -0.044
C7 2.577 -2.053 -0.520 0.023 0.023 -0.019
C8 0.677 -1.416 -1.999 0.019 0.004 -0.026
N9 -0.682 0.901 0.734 -0.397 0.236 0.170
C10 -1.899 1.701 0.639 -1.755 -0.859 2.649
C11 -1.542 3.183 0.670 -0.224 -0.075 0.294
C12 -0.799 3.648 1.911 0.019 -0.003 0.016
O13 -1.067 4.667 2.489 -0.004 -0.018 -0.020
O14 0.214 2.865 2.307 0.007 0.000 -0.006
H15 -1.441 -2.721 -0.772 -0.004 0.003 0.009
H16 -3.121 -2.434 -0.285 -0.007 0.004 -0.002
H17 -1.894 -2.753 0.954 -0.001 0.003 -0.013
H18 1.075 -0.842 1.392 0.002 0.000 0.005
H19 0.264 -2.226 0.679 -0.003 0.014 -0.001
H20 2.541 0.628 0.067 0.013 0.004 0.022
H21 1.221 1.083 -1.004 -0.008 0.008 -0.002
H22 2.701 0.389 -1.676 -0.009 -0.003 0.017
H23 3.136 -1.823 0.389 -0.001 -0.002 0.000
H24 3.270 -2.005 -1.361 -0.014 -0.005 0.016
H25 2.207 -3.076 -0.444 -0.006 -0.013 0.004
H26 0.339 -2.453 -1.991 0.002 -0.002 0.001
H27 1.334 -1.293 -2.862 -0.010 -0.004 0.014
H28 -0.189 -0.769 -2.147 -0.007 0.004 0.003
H29 -2.446 1.478 -0.278 -0.195 -0.099 0.258
H30 -2.758 1.378 1.724 2.544 0.990 -3.285
H31 -2.439 3.792 0.589 0.017 -0.017 -0.005
H32 -0.904 3.409 -0.188 0.019 -0.066 -0.050
H33 0.209 2.054 1.752 -0.014 0.016 0.019

# CC(=O)C/C(C)=C\C1CCC1

atom x y z Fx Fy Fz
C1 2.367 -0.255 -1.347 0.012 -0.017 -0.015
C2 1.758 1.063 -1.747 -0.018 -0.033 0.015
O3 2.434 2.009 -2.085 0.019 0.036 -0.009
C4 0.243 1.160 -1.667 -0.018 -0.004 -0.039
C5 -0.152 1.517 -0.254 -0.010 0.026 0.010
C6 0.017 2.968 0.092 -0.002 0.001 0.006
C7 -0.592 0.627 0.646 0.008 -0.030 0.002
C8 -0.800 -0.835 0.471 -0.027 0.053 0.009
C9 -0.110 -1.801 1.471 0.033 -0.148 -0.169
C10 -1.376 -2.682 1.430 0.249 -2.268 -2.437
C11 -2.151 -1.446 0.928 0.030 -0.142 -0.170
H12 2.116 -1.005 -2.100 -0.003 0.005 0.011
H13 3.446 -0.162 -1.273 -0.007 0.004 -0.002
H14 1.949 -0.594 -0.400 -0.002 0.004 0.007
H15 -0.205 0.217 -1.978 0.014 0.010 0.005
H16 -0.073 1.949 -2.350 0.003 -0.016 0.020
H17 -0.659 3.583 -0.506 0.006 -0.004 0.005
H18 -0.187 3.149 1.145 -0.001 -0.002 -0.012
H19 1.030 3.304 -0.135 0.001 -0.001 0.003
H20 -0.829 1.002 1.638 -0.002 0.009 0.004
H21 -0.585 -1.159 -0.546 0.004 -0.018 -0.010
H22 0.000 -1.319 2.443 -0.027 -0.021 0.034
H23 0.842 -2.242 1.181 -0.014 0.023 0.016
H24 -1.287 -3.595 0.498 -0.272 2.712 2.797
H25 -1.703 -3.149 2.355 0.007 -0.170 -0.137
H26 -2.560 -0.874 1.761 0.006 -0.024 0.043
H27 -2.925 -1.583 0.176 0.008 0.018 0.015

# O=C[C@@H](/C=C/c1ccccc1)CCO

atom x y z Fx Fy Fz
O1 3.507 -0.693 1.169 0.039 -0.001 0.051
C2 2.748 -0.619 0.234 -0.041 0.008 -0.051
C3 1.789 0.531 -0.018 -0.003 -0.005 0.027
C4 0.412 -0.011 0.254 0.000 -0.004 0.009
C5 -0.478 -0.303 -0.701 0.000 0.005 -0.023
C6 -1.828 -0.840 -0.503 0.023 -0.009 0.055
C7 -2.276 -1.337 0.727 0.034 0.051 -0.119
C8 -3.569 -1.819 0.867 1.939 2.228 -5.589
C9 -4.441 -1.822 -0.219 0.043 0.059 -0.135
C10 -4.006 -1.342 -1.448 -0.003 -0.011 0.016
C11 -2.710 -0.858 -1.586 -0.032 -0.010 0.001
C12 2.109 1.754 0.835 -0.004 -0.012 0.011
C13 3.247 2.585 0.265 0.013 0.026 0.039
O14 4.394 1.820 -0.058 0.009 -0.011 -0.004
H15 2.669 -1.446 -0.492 -0.003 -0.004 -0.006
H16 1.863 0.772 -1.082 0.001 0.001 -0.022
H17 0.170 -0.172 1.300 0.004 0.001 -0.006
H18 -0.204 -0.107 -1.734 0.005 0.004 0.002
H19 -1.607 -1.358 1.577 -0.020 -0.003 -0.011
H20 -3.857 -2.154 1.710 -1.992 -2.316 5.817
H21 -5.447 -2.200 -0.106 0.013 0.000 0.007
H22 -4.672 -1.345 -2.299 -0.012 0.004 -0.019
H23 -2.374 -0.484 -2.545 0.001 0.001 -0.007
H24 2.355 1.423 1.847 0.000 0.003 -0.005
H25 1.224 2.387 0.908 0.004 0.000 -0.002
H26 2.934 3.049 -0.670 -0.006 0.008 -0.022
H27 3.499 3.389 0.965 -0.009 -0.015 -0.016
H28 4.590 1.247 0.688 -0.001 0.001 0.002